**Reaction enthalpies from bond strengths (computed, gas phase, 298.15 K, bond dissociation enthalpies in kJ/mol, from a machine-learned potential, ±2 kJ/mol)**

CC(=O)OC(C)(C)CS(C)(=O)=O + Cl → CC(=O)OCl + CC(C)CS(C)(=O)=O: ΔH 195.4 kJ/mol
  broken: O-C in CC(=O)OC(C)(C)CS(C)(=O)=O 356.5, Cl-H in Cl 431.1
  formed: O-Cl in CC(=O)OCl 196.7, C-H in CC(C)CS(C)(=O)=O 395.5